## Conformers of C=C/C=C(\Br)C(=O)O (computed, isolated molecules, atoms numbered as in the SMILES, hydrogens last, ±0.1 kcal/mol)

conformer: shape | relative energy (kcal/mol)
1: C1-C2-C3-C4 180°; C3-C4-C6-O7 -1°; C4-C6-O8-H13 180° | 0.00
2: C1-C2-C3-C4 180°; C3-C4-C6-O7 179°; C4-C6-O8-H13 180° | 0.09
3: C1-C2-C3-C4 -179°; C3-C4-C6-O7 0°; C4-C6-O8-H13 0° | 1.79
4: C1-C2-C3-C4 -27°; C3-C4-C6-O7 -4°; C4-C6-O8-H13 -180° | 4.43
5: C1-C2-C3-C4 25°; C3-C4-C6-O7 -176°; C4-C6-O8-H13 -180° | 4.52